# Reaction enthalpies from bond strengths, computed (isolated molecules, 298.15 K, bond dissociation enthalpies in kJ/mol, ±2 kJ/mol)

CC(C)C(C)CCC1CC1 + O → CC(C)C(O)CCC1CC1 + C: ΔH 23.6 kJ/mol
  broken: C-C in CC(C)C(C)CCC1CC1 363.2, O-H in O 496.4
  formed: C-O in CC(C)C(O)CCC1CC1 398.0, C-H in C 438.0

C[Si](C)(C)CN(C=O)CCC#N + N → NC=O + C[Si](C)(C)CNCCC#N: ΔH 27.4 kJ/mol
  broken: C-N in C[Si](C)(C)CN(C=O)CCC#N 372.1, N-H in N 448.6
  formed: C-N in NC=O 416.0, N-H in C[Si](C)(C)CNCCC#N 377.3